# Electron affinities of radicals, calculated (isolated molecules, 298.15 K, from a machine-learned potential, ±0.6 kcal/mol)

| radical | anion | electron affinity (kcal/mol) |
| --- | --- | --- |
| [CH2]S(=O)(=O)c1cccc(OCC(F)(F)F)c1 | [CH2-]S(=O)(=O)c1cccc(OCC(F)(F)F)c1 | 59.9 |